## Calculated isomers (isolated molecules, 298.15 K)

### C12H14ClN (±0.2 kcal/mol)

isomer: ΔH relative to the lowest isomer listed (kcal/mol)
C=C[C@H](N/C=C\C)c1ccc(Cl)cc1: 1.0
C=C[C@H](N/C=C/C)c1ccc(Cl)cc1: 0.0

### C4BrN5 (±0.5 kcal/mol)

N#Cc1c(Br)nnn1C#N: 1.5
N#Cc1nnn(C#N)c1Br: 0.0

### C17H31N3O2S (±1 kcal/mol)

C[C@H]1CCCCN[C@H]1O[C@H](C)/N=N/[C@H]1OCS[C@H]2CCCC[C@@H]12: 41.0
NN[C@H]1CCS[C@H]1CO[C@]12CCNCC[C@@H]1C[C@@H]1CCC[C@H]1O2: 31.9
CN[C@H]1CC[C@H]2CCCC[C@]21S(=O)(=O)[C@@]12CCC[C@@H]1CNCN2: 9.2
C=CN(C(=O)N[C@H]1CNC[C@H](S)C1)[C@]1(CCO)CCCC[C@H]1C: 5.7
NC[C@H]1O[C@]23OCC[C@H]2NCC[C@@H]3[C@@H]1SCC1(N)CCCCC1: 0.0

### C12H16S (±0.2 kcal/mol)

S[C@H]1CCC[C@H]1Cc1ccccc1: 0.4
S[C@H]1CCC[C@@H]1Cc1ccccc1: 0.0

### C12H19N3O3S (±0.3 kcal/mol)

CO[C@H]1CCCC[C@H]1/C=C/n1cnc(S(C)(=O)=O)n1: 1.0
CO[C@H]1CCCC[C@H]1/C=C\n1cnc(S(C)(=O)=O)n1: 1.0
CO[C@H]1CCCC[C@@H]1/C=C/n1cnc(S(C)(=O)=O)n1: 0.6
CO[C@H]1CCCC[C@@H]1/C=C\n1cnc(S(C)(=O)=O)n1: 0.0

### C8H10BrNO (±0.2 kcal/mol)

CC(=O)N[C@@H]1C=C[C@@H](Br)C=C1: 0.2
CC(=O)N[C@@H]1C=C[C@H](Br)C=C1: 0.0